Bonds broken and formed (calculated, isolated molecules, 298.15 K, bond dissociation enthalpies in kJ/mol, from a machine-learned potential, ±2 kJ/mol)

CC(=O)CC(CO)CC(F)(F)F + C (methane) → CC(=O)CC(C)CC(F)(F)F + CO (methanol): ΔH 30 kJ/mol
  broken: C-C in CC(=O)CC(CO)CC(F)(F)F 365, C-H in C (methane) 438
  formed: C-C in CC(=O)CC(C)CC(F)(F)F 371, C-H in CO (methanol) 402